Bond strengths, calculated (gas phase, 298.15 K, some bonds left out, machine-learned potential, ±1.9 kJ/mol)

**CCc1nnno1**

bond	radicals formed	bond dissociation enthalpy (kJ/mol)
C-H	[CH2]Cc1nnno1 + [H]	430
C-H	C[CH]c1nnno1 + [H]	379
C-C	[CH3] + [CH2]c1nnno1	347

**CCc1nnns1**

bond	radicals formed	bond dissociation enthalpy (kJ/mol)
C-C	[CH2]C + [c]1nnns1	453
C-H	[CH2]Cc1nnns1 + [H]	427
C-H	C[CH]c1nnns1 + [H]	369
C-C	[CH3] + [CH2]c1nnns1	336

**CCc1noc(O)n1**

bond	radicals formed	bond dissociation enthalpy (kJ/mol)
C-O	CCc1n[c]on1 + [OH]	512
C-C	[CH2]C + Oc1n[c]no1	470
C-H	[CH2]Cc1noc(O)n1 + [H]	428
C-H	C[CH]c1noc(O)n1 + [H]	378
O-H	CCc1noc([O])n1 + [H]	370
C-C	[CH3] + [CH2]c1noc(O)n1	342

**CCc1noc2c1CC2**

bond	radicals formed	bond dissociation enthalpy (kJ/mol)
C-C	[CH2]C + [c]1noc2c1CC2	449
C-H	[CH2]Cc1noc2c1CC2 + [H]	427
C-H	CCc1noc2c1[CH]C2 + [H]	408
C-H	CCc1noc2c1C[CH]2 + [H]	388
C-H	C[CH]c1noc2c1CC2 + [H]	374
C-C	[CH3] + [CH2]c1noc2c1CC2	338

**CCc1nsc(NN)n1**

bond	radicals formed	bond dissociation enthalpy (kJ/mol)
C-C	[CH2]C + NNc1n[c]ns1	440
C-H	[CH2]Cc1nsc(NN)n1 + [H]	427
C-H	C[CH]c1nsc(NN)n1 + [H]	372
C-N	CCc1n[c]sn1 + [NH]N	371
N-H	CCc1nsc(N[NH])n1 + [H]	345
C-C	[CH3] + [CH2]c1nsc(NN)n1	335
N-H	CCc1nsc([N]N)n1 + [H]	313
N-N	CCc1nsc([NH])n1 + [NH2]	239

**CCc1nsc(O)n1**

bond	radicals formed	bond dissociation enthalpy (kJ/mol)
C-O	CCc1n[c]sn1 + [OH]	480
C-C	[CH2]C + Oc1n[c]ns1	444
C-H	[CH2]Cc1nsc(O)n1 + [H]	429
C-H	C[CH]c1nsc(O)n1 + [H]	371
O-H	CCc1nsc([O])n1 + [H]	361
C-C	[CH3] + [CH2]c1nsc(O)n1	335

**CCn1cc(F)cc1C**

bond	radicals formed	bond dissociation enthalpy (kJ/mol)
C-F	CCn1c[c]cc1C + [F]	535
C-H	CCn1cc(F)[c]c1C + [H]	506
C-H	CCn1[c]c(F)cc1C + [H]	503
C-C	CCn1[c]cc(F)c1 + [CH3]	464
C-H	[CH2]Cn1cc(F)cc1C + [H]	428
C-H	C[CH]n1cc(F)cc1C + [H]	383
C-H	[CH2]c1cc(F)cn1CC + [H]	361
C-C	[CH3] + [CH2]n1cc(F)cc1C	346
C-N	[CH2]C + CC1=CC(F)=C[N]1	312

**CCn1cc(F)cn1**

bond	radicals formed	bond dissociation enthalpy (kJ/mol)
C-F	CCn1c[c]cn1 + [F]	531
C-H	CCn1[c]c(F)cn1 + [H]	506
C-H	CCn1cc(F)[c]n1 + [H]	497
C-H	[CH2]Cn1cc(F)cn1 + [H]	429
C-H	C[CH]n1cc(F)cn1 + [H]	387
C-N	[CH2]C + FC1=C[N]N=C1	384
C-C	[CH3] + [CH2]n1cc(F)cn1	353